Calculated positions (Å), a relaxed molecule. Atoms in the order of the SMILES, hydrogens last

# Cc1ccc(/C=C/C=C\Oc2ccccc2)cc1

34
Cc1ccc(/C=C/C=C\Oc2ccccc2)cc1
C 3.717 -5.133 -1.267
C 2.926 -3.870 -1.453
C 2.554 -3.092 -0.351
C 1.809 -1.935 -0.505
C 1.401 -1.506 -1.775
C 0.611 -0.298 -1.996
C 0.089 0.506 -1.051
C -0.683 1.685 -1.371
C -1.206 2.520 -0.465
O -0.973 2.349 0.872
C -1.937 2.791 1.742
C -1.507 3.121 3.024
C -2.432 3.547 3.966
C -3.782 3.647 3.634
C -4.198 3.305 2.355
C -3.282 2.871 1.400
C 1.781 -2.280 -2.874
C 2.529 -3.442 -2.716
H 4.041 -5.536 -2.224
H 3.120 -5.894 -0.764
H 4.601 -4.956 -0.655
H 2.860 -3.399 0.641
H 1.547 -1.357 0.371
H 0.432 -0.042 -3.037
H 0.231 0.288 -0.001
H -0.846 1.929 -2.412
H -1.784 3.395 -0.730
H -0.455 3.041 3.260
H -2.098 3.807 4.960
H -4.499 3.981 4.369
H -5.245 3.367 2.092
H -3.612 2.578 0.415
H 1.485 -1.965 -3.867
H 2.807 -4.022 -3.586

Bonds of each atom but hydrogen, with their lengths:
C1: C2 1.502, H19 1.088, H20 1.090, H21 1.090
C2: C1 1.502, C3 1.399, C18 1.391
C3: C2 1.399, C4 1.385, H22 1.083
C4: C3 1.385, C5 1.401, H23 1.082
C5: C4 1.401, C6 1.460, C17 1.397
C6: C5 1.460, C7 1.346, H24 1.087
C7: C6 1.346, C8 1.445, H25 1.082
C8: C7 1.445, C9 1.339, H26 1.082
C9: C8 1.339, O10 1.368, H27 1.082
O10: C9 1.368, C11 1.372
C11: O10 1.372, C12 1.392, C16 1.390
C12: C11 1.392, C13 1.387, H28 1.081
C13: C12 1.387, C14 1.394, H29 1.080
C14: C13 1.394, C15 1.388, H30 1.080
C15: C14 1.388, C16 1.393, H31 1.081
C16: C11 1.390, C15 1.393, H32 1.079
C17: C5 1.397, C18 1.391, H33 1.083
C18: C2 1.391, C17 1.391, H34 1.082

Double bonds: C6=C7, C8=C9
Aromatic bonds: C2:C3, C2:C18, C3:C4, C4:C5, C5:C17, C11:C12, C11:C16, C12:C13, C13:C14, C14:C15, C15:C16, C17:C18

Angles: C1–C2–C3 121°, C1–C2–C18 121°, C3–C2–C18 118°, C2–C3–C4 121°, C3–C4–C5 121°, C4–C5–C6 123°, C4–C5–C17 118°, C6–C5–C17 119°, C5–C6–C7 127°, C6–C7–C8 123°, C7–C8–C9 125°, C8–C9–O10 121°, C9–O10–C11 117°, O10–C11–C12 116°, O10–C11–C16 123°, C12–C11–C16 121°, C11–C12–C13 119°, C12–C13–C14 120°, C13–C14–C15 119°, C14–C15–C16 121°, C11–C16–C15 119°, C5–C17–C18 121°, C2–C18–C17 121°